Calculated electron affinities of radicals (isolated molecules, 298.15 K, machine-learned potential, ±2 kJ/mol)

| radical | anion | electron affinity (kJ/mol) |
| --- | --- | --- |
| C=C[C](SC=CCC(C)=O)C(N)=O | C=C[C-](SC=CCC(C)=O)C(N)=O | 212.6 |
| C=CC(SC=C[CH]C(C)=O)C(N)=O | C=CC(SC=C[CH-]C(C)=O)C(N)=O | 226.6 |
| [CH2]C(=O)CC=CSC(C=C)C(N)=O | C=CC(SC=CCC([CH2-])=O)C(N)=O | 218.3 |
| C=CC(SC=CCC(C)=O)C([NH])=O | C=CC(SC=CCC(C)=O)C([NH-])=O | 335.5 |